Reaction enthalpies from bond strengths (computed, gas phase, 298.15 K, bond dissociation enthalpies in kJ/mol, machine-learned potential, ±1.9 kJ/mol)

O=C([SiH3])C(=O)c1ccc(F)cc1 + ClCl -> Cl + O=C([SiH3])C(=O)c1ccc(F)c(Cl)c1: ΔH -108.5 kJ/mol
  broken: H-C in O=C([SiH3])C(=O)c1ccc(F)cc1 482.7, Cl-Cl in ClCl 242.0
  formed: H-Cl in Cl 431.1, C-Cl in O=C([SiH3])C(=O)c1ccc(F)c(Cl)c1 402.1

O=CC(=O)C1CC1 + [H][H] -> C1CC1 + O=CC=O: ΔH 14.4 kJ/mol
  broken: C-C in O=CC(=O)C1CC1 400.3, H-H in [H][H] 435.4
  formed: C-H in C1CC1 454.7, C-H in O=CC=O 366.6

O=CC(=O)C1CO1 + Cl -> O=CC(=O)C1(Cl)CO1 + [H][H]: ΔH 74.1 kJ/mol
  broken: C-H in O=CC(=O)C1CO1 391.6, Cl-H in Cl 431.1
  formed: C-Cl in O=CC(=O)C1(Cl)CO1 313.2, H-H in [H][H] 435.4

O=CC(=O)Cl + N -> NC(=O)Cl + C=O: ΔH -34.8 kJ/mol
  broken: C-C in O=CC(=O)Cl 296.1, N-H in N 448.6
  formed: C-N in NC(=O)Cl 411.0, C-H in C=O 368.5